A relaxed molecule, computed positions (Å). Atoms in no particular order

atom x y z
H1 -0.816 1.899 -1.788
C2 1.259 0.242 -1.706
C3 1.265 0.780 0.628
H4 2.964 0.102 1.743
C5 0.639 0.843 -0.614
C6 -0.702 1.518 -0.777
H7 0.783 0.281 -2.678
O8 -5.225 -0.908 1.416
H9 2.953 -0.858 -2.421
H10 0.796 1.243 1.486
C11 2.481 -0.404 -1.559
H12 -0.797 2.343 -0.071
H13 5.000 -1.169 -1.075
O14 -4.552 1.190 0.971
H15 -2.891 -1.489 0.672
C16 -2.918 -0.568 1.250
H17 4.252 -2.243 0.100
S18 -2.702 -0.196 -1.661
H19 5.017 -0.754 0.641
H20 -2.685 -0.776 2.292
C21 4.420 -1.195 -0.154
C22 2.487 0.133 0.772
C23 -1.818 0.542 -0.512
O24 -1.936 0.346 0.807
H25 -6.085 -0.471 1.387
C26 3.113 -0.471 -0.318
C27 -4.301 0.037 1.173

Bonds of each atom but hydrogen, with their lengths:
C2: C5 1.392, H7 1.083, C11 1.390
C3: C5 1.392, H10 1.082, C22 1.390
C5: C2 1.392, C3 1.392, C6 1.510
C6: H1 1.086, C5 1.510, H12 1.090, C23 1.506
O8: H25 0.965, C27 1.344
C11: C2 1.390, H9 1.083, C26 1.394
O14: C27 1.197
C16: H15 1.088, H20 1.088, O24 1.413, C27 1.512
S18: C23 1.627
C21: H13 1.089, H17 1.091, H19 1.088, C26 1.503
C22: C3 1.390, H4 1.082, C26 1.395
C23: C6 1.506, S18 1.627, O24 1.339
O24: C16 1.413, C23 1.339
C26: C11 1.394, C21 1.503, C22 1.395
C27: O8 1.344, O14 1.197, C16 1.512

Double bonds: O14=C27, S18=C23
Aromatic bonds: C2:C5, C2:C11, C3:C5, C3:C22, C11:C26, C22:C26

SMILES: Cc1ccc(CC(=S)OCC(=O)O)cc1

Atoms in the order of the SMILES: C21, C26, C11, C2, C5, C6, C23, S18, O24, C16, C27, O14, O8, C3, C22